**Computed conformers (gas phase, atoms numbered as in the SMILES, hydrogens last, machine-learned potential, ±0.1 kcal/mol)**

OCc1cocc1-c1ccccc1:

conformer  shape                                                  energy above the lowest (kcal/mol)
1          H14-O1-C2-C3 51°; O1-C2-C3-C4 -102°; C6-C7-C8-C9 146°  0.00
2          H14-O1-C2-C3 63°; O1-C2-C3-C4 121°; C6-C7-C8-C9 138°   1.12
3          H14-O1-C2-C3 177°; O1-C2-C3-C4 99°; C6-C7-C8-C9 37°    1.27
4          H14-O1-C2-C3 177°; O1-C2-C3-C4 -12°; C6-C7-C8-C9 37°   2.03

O[C@@H]1CN(O)CCO1:

conformer  shape                                                                          energy above the lowest (kcal/mol)
1          H9-O1-C2-C3 34°; C3-N4-O5-H13 -123°; O1 on C2 axial; O5 on N4 equatorial       0.00
2          H9-O1-C2-C3 -176°; C3-N4-O5-H13 -122°; O1 on C2 axial; O5 on N4 equatorial     0.87
3          H9-O1-C2-C3 176°; C3-N4-O5-H13 122°; O1 on C2 equatorial; O5 on N4 equatorial  0.95
4          H9-O1-C2-C3 -177°; C3-N4-O5-H13 126°                                           6.65
5          H9-O1-C2-C3 24°; C3-N4-O5-H13 115°; hydrogen bond O1-H···O5 2.05 Å             7.35

C=C[C@@H](CO)C[C@@H](Br)C=C:

conformer  shape                                                                                        energy above the lowest (kcal/mol)
1          C1-C2-C3-C4 113°; C2-C3-C4-O5 -62°; C3-C4-O5-H17 48°; C2-C3-C6-C7 62°; C3-C6-C7-Br8 64°      0.00
2          C1-C2-C3-C4 120°; C2-C3-C4-O5 -180°; C3-C4-O5-H17 66°; C2-C3-C6-C7 63°; C3-C6-C7-Br8 64°     0.62
3          C1-C2-C3-C4 9°; C2-C3-C4-O5 71°; C3-C4-O5-H17 -55°; C2-C3-C6-C7 179°; C3-C6-C7-Br8 180°      1.24
4          C1-C2-C3-C4 121°; C2-C3-C4-O5 71°; C3-C4-O5-H17 -172°; C2-C3-C6-C7 -178°; C3-C6-C7-Br8 179°  1.25
5          C1-C2-C3-C4 127°; C2-C3-C4-O5 -61°; C3-C4-O5-H17 -179°; C2-C3-C6-C7 61°; C3-C6-C7-Br8 65°    1.25